Bonds broken and formed (computed, gas phase, 298.15 K, bond dissociation enthalpies in kJ/mol, from a machine-learned potential, ±1.8 kJ/mol):

ClCN1CCCO1 + [H][H] -> C1CNOC1 + CCl
Broken: N-C in ClCN1CCCO1 277, H-H in [H][H] 435
Formed: N-H in C1CNOC1 323, C-H in CCl 415
ΔH = 712 - 738 = -26 kJ/mol